**Calculated bond dissociation enthalpy by substituent (gas phase, 298.15 K, ±2 kJ/mol)**

substituent	molecule	product	bond dissociation enthalpy (kJ/mol)
isopropenyl	C=C(C)C(N)CC(=O)OC	C=C(C)C(N)[CH]C(=O)OC + [H]	403.8
methoxymethyl	COCC(N)CC(=O)OC	COCC(N)[CH]C(=O)OC + [H]	398.8
fluoromethyl	COC(=O)CC(N)CF	COC(=O)[CH]C(N)CF + [H]	399.8
formyl	COC(=O)CC(N)C=O	COC(=O)[CH]C(N)C=O + [H]	401.0
hydroxy	COC(=O)CC(N)O	COC(=O)[CH]C(N)O + [H]	405.5
aminomethyl	COC(=O)CC(N)CN	COC(=O)[CH]C(N)CN + [H]	399.4
allyl	C=CCC(N)CC(=O)OC	C=CCC(N)[CH]C(=O)OC + [H]	403.0
H	COC(=O)CCN	COC(=O)[CH]CN + [H]	399.4

substituent	molecule	product	bond dissociation enthalpy (kJ/mol)
isopropyl	CC(C)c1ccc(Cc2ccccc2)[nH]1	CC(C)c1[c]cc(Cc2ccccc2)[nH]1 + [H]	497.4
acetamido	CC(=O)Nc1ccc(Cc2ccccc2)[nH]1	CC(=O)Nc1[c]cc(Cc2ccccc2)[nH]1 + [H]	501.4
formyl	O=Cc1ccc(Cc2ccccc2)[nH]1	O=Cc1[c]cc(Cc2ccccc2)[nH]1 + [H]	499.6
carbamoyl	NC(=O)c1ccc(Cc2ccccc2)[nH]1	NC(=O)c1[c]cc(Cc2ccccc2)[nH]1 + [H]	495.6
trimethylsilyl	C[Si](C)(C)c1ccc(Cc2ccccc2)[nH]1	C[Si](C)(C)c1[c]cc(Cc2ccccc2)[nH]1 + [H]	494.3
nitro	O=[N+]([O-])c1ccc(Cc2ccccc2)[nH]1	O=[N+]([O-])c1[c]cc(Cc2ccccc2)[nH]1 + [H]	507.4
hydroxymethyl	OCc1ccc(Cc2ccccc2)[nH]1	OCc1[c]cc(Cc2ccccc2)[nH]1 + [H]	498.4
propargyl	C#CCc1ccc(Cc2ccccc2)[nH]1	C#CCc1[c]cc(Cc2ccccc2)[nH]1 + [H]	498.8
acetyl	CC(=O)c1ccc(Cc2ccccc2)[nH]1	CC(=O)c1[c]cc(Cc2ccccc2)[nH]1 + [H]	497.8
ethyl	CCc1ccc(Cc2ccccc2)[nH]1	CCc1[c]cc(Cc2ccccc2)[nH]1 + [H]	498.3
carboxy	O=C(O)c1ccc(Cc2ccccc2)[nH]1	O=C(O)c1[c]cc(Cc2ccccc2)[nH]1 + [H]	502.4
H	c1ccc(Cc2ccc[nH]2)cc1	[c]1c[nH]c(Cc2ccccc2)c1 + [H]	498.6
cyclopropyl	c1ccc(Cc2ccc(C3CC3)[nH]2)cc1	[c]1cc(Cc2ccccc2)[nH]c1C1CC1 + [H]	498.4
isopropenyl	C=C(C)c1ccc(Cc2ccccc2)[nH]1	C=C(C)c1[c]cc(Cc2ccccc2)[nH]1 + [H]	497.2
vinyl	C=Cc1ccc(Cc2ccccc2)[nH]1	C=Cc1[c]cc(Cc2ccccc2)[nH]1 + [H]	498.9
bromo	Brc1ccc(Cc2ccccc2)[nH]1	Brc1[c]cc(Cc2ccccc2)[nH]1 + [H]	503.7
dimethylamino	CN(C)c1ccc(Cc2ccccc2)[nH]1	CN(C)c1[c]cc(Cc2ccccc2)[nH]1 + [H]	499.1
methyl	Cc1ccc(Cc2ccccc2)[nH]1	Cc1[c]cc(Cc2ccccc2)[nH]1 + [H]	498.6

substituent	molecule	product	bond dissociation enthalpy (kJ/mol)
trimethylsilyl	C[Si](C)(C)[SiH2]C[SiH3]	C[Si](C)(C)[SiH2] + [CH2][SiH3]	352.7
2-hydroxyethyl	OCC[SiH2]C[SiH3]	OCC[SiH2] + [CH2][SiH3]	378.6
mercapto	[SiH3]C[SiH2]S	[CH2][SiH3] + [SiH2]S	369.7
methylthio	CS[SiH2]C[SiH3]	CS[SiH2] + [CH2][SiH3]	368.0
methoxy	CO[SiH2]C[SiH3]	CO[SiH2] + [CH2][SiH3]	384.3
H	[SiH3]C[SiH3]	[SiH3] + [CH2][SiH3]	367.9
allyl	C=CC[SiH2]C[SiH3]	C=CC[SiH2] + [CH2][SiH3]	379.9